Isomers, computed (isolated molecules, 298.15 K):

C18H13N5O (±1 kcal/mol):

isomer,enthalpy above the lowest of these (kcal/mol)
Nc1c(C#Cc2cnccn2)cccc1CC(=O)c1ncccn1,85.9
N#C[C@@H]1CCOc2cnc(/N=N/c3ccnc4ccccc34)cc21,81.2
O=C(Nc1ccc2nnccc2c1)Nc1cccc2ccncc12,43.9
O=C(Nc1ccc2ccc3ccccc3c2c1)Nc1ncncn1,0.0

C13H13FN4O2S (±0.3 kcal/mol):

isomer,enthalpy above the lowest of these (kcal/mol)
C[C@@H](c1cc(F)ccn1)S(=O)(=O)[C@@H]1CCc2cnnnc21,0.4
C[C@@H](c1cc(F)ccn1)S(=O)(=O)[C@H]1CCc2cnnnc21,0.0

C5H10N2O2 (±0.19 kcal/mol):

isomer,enthalpy above the lowest of these (kcal/mol)
NC[C@@H]1NC(=O)[C@H]1CO,0.6
NC[C@@H]1NC(=O)[C@@H]1CO,0.0

C8H14N2 (±0.5 kcal/mol):

isomer,enthalpy above the lowest of these (kcal/mol)
C=CC/N=C/C=C/N(C)C,39.0
CN(C)/C=C/C=C/C=C/N,31.6
NC/C=C/C=C/C=C/CN,31.4
C=C[C@@](N)(C#N)CC(C)C,12.3
CC(C)(C)CC(=N)CC#N,1.7
CC(C)(C)C(=N)CCC#N,0.0

C12H18O (±0.6 kcal/mol):

isomer,enthalpy above the lowest of these (kcal/mol)
C=C[C@@H](OC/C=C/C1CC1)C1CC1,85.7
C=CCC(=C)CO/C=C/C1CCC1,75.5
C=C[C@@H](OC/C=C/C(=C)C)C1CC1,74.4
OCC[C@H]1C=C[C@@H](C2CCC2)C=C1,47.7
CC[C@H]1CC[C@H](c2ccco2)CC1,12.8
CC(C)(C)COCc1ccccc1,12.3
COc1ccccc1CC(C)(C)C,10.0
Cc1cc(C(C)(C)C)ccc1CO,3.4
CC(C)(C)CCc1cccc(O)c1,0.0

C8H9FN2O (±0.5 kcal/mol):

isomer,enthalpy above the lowest of these (kcal/mol)
NC[C@@H](N=O)c1ccc(F)cc1,69.0
Nc1ccc(C/C(F)=N/O)cc1,46.1
NCNC(=O)c1cccc(F)c1,4.7
Nc1cccc(C(=O)NCF)c1,0.0

C7H15N3O2 (±0.5 kcal/mol):

isomer,enthalpy above the lowest of these (kcal/mol)
CN(C)CNC(=O)[C@@H](N)[C@@H]1CO1,30.9
CC(=O)NN1CCN(CO)CC1,24.1
CC(=O)NCC(=N)OCN(C)C,6.2
NN[C@@H]1[C@@H](C(N)=O)CCC[C@@H]1O,2.4
CC(=O)[C@@H](N)C(=O)NCN(C)C,0.0

C13H24N4O4S2 (±0.3 kcal/mol):

isomer,enthalpy above the lowest of these (kcal/mol)
CCON[C@@]1(/C(O)=N/O)C[C@@]2(C)[C@H](S[C@H]1S)[C@]2(NC)NC(C)=O,32.3
CCON[C@@]1(/C(O)=N/O)C[C@@]2(C)[C@@H](S[C@H]1S)[C@]2(NC)NC(C)=O,0.0